Geometry and vibrations (computed, isolated molecules, Å, at the energy minimum)

CO[C@H]1CC[C@@H]2CC[C@@H]2C1, C9H16O:

26
C9H16O
C -2.292 1.721 -1.436
O -1.715 1.117 -0.303
C -1.279 -0.215 -0.533
C -0.092 -0.287 -1.492
C 1.069 0.566 -0.990
C 1.418 0.280 0.460
C 2.070 -1.055 0.889
C 1.251 -0.962 2.198
C 0.270 -0.021 1.460
C -0.885 -0.787 0.816
H -2.693 2.680 -1.117
H -1.560 1.893 -2.230
H -3.106 1.109 -1.837
H -2.117 -0.791 -0.949
H 0.203 -1.336 -1.572
H -0.383 0.027 -2.495
H 0.788 1.617 -1.078
H 1.947 0.417 -1.623
H 2.023 1.096 0.860
H 1.736 -1.887 0.268
H 3.155 -1.087 0.963
H 0.844 -1.882 2.616
H 1.808 -0.433 2.970
H -0.110 0.835 2.013
H -0.602 -1.831 0.658
H -1.748 -0.786 1.484

Vibrational wavenumbers, cm⁻¹: 77, 104, 148, 200, 242, 294, 326, 340, 395, 402, 537, 572, 632, 698, 762, 787, 822, 874, 893, 929, 944, 957, 963, 978, 1032, 1070, 1076, 1101, 1130, 1156, 1158, 1172, 1185, 1208, 1214, 1245, 1250, 1262, 1275, 1291, 1306, 1344, 1365, 1374, 1378, 1388, 1402, 1410, 1476, 1480, 1484, 1488, 1496, 1507, 1512, 1520, 2976, 2995, 3028, 3032, 3038, 3050, 3054, 3056, 3061, 3070, 3080, 3083, 3098, 3108, 3122, 3132
Zero-point energy: 626 kJ/mol
Entropy at 298.15 K (vibrations below 60 cm^-1 counted as 60): 394.4 J/(mol K)
Rotational constants (GHz): 2.666, 0.983, 0.864

NC/C=C/C(=O)CCCl, C6H10ClNO:

19
C6H10ClNO
N -3.331 0.656 -0.358
C -2.521 0.362 0.822
C -1.085 0.254 0.422
C -0.314 -0.803 0.694
C 1.103 -0.930 0.299
O 1.725 -1.940 0.574
C 1.764 0.208 -0.451
C 3.205 -0.116 -0.769
Cl 3.956 1.242 -1.655
H -4.284 0.861 -0.091
H -3.361 -0.149 -0.970
H -2.817 -0.544 1.361
H -2.629 1.202 1.511
H -0.693 1.095 -0.139
H -0.707 -1.654 1.238
H 1.705 1.118 0.150
H 1.209 0.407 -1.370
H 3.788 -0.274 0.131
H 3.289 -0.995 -1.398

Vibrational wavenumbers, cm⁻¹: 51, 68, 86, 92, 132, 164, 211, 264, 288, 353, 401, 520, 575, 610, 769, 777, 828, 855, 871, 940, 1011, 1024, 1051, 1094, 1143, 1157, 1166, 1207, 1265, 1297, 1310, 1317, 1344, 1394, 1421, 1471, 1500, 1508, 1662, 1696, 1731, 3004, 3054, 3064, 3097, 3116, 3168, 3172, 3178, 3509, 3598
Zero-point energy: 410 kJ/mol
Entropy at 298.15 K (vibrations below 60 cm^-1 counted as 60): 434.6 J/(mol K)
Rotational constants (GHz): 2.405, 0.485, 0.414

OCC/C=C(/O)CBr, C5H9BrO2:

17
C5H9BrO2
O 1.204 -0.556 -1.636
C -0.077 -0.152 -2.085
C -1.114 -0.209 -0.967
C -0.814 0.779 0.119
C -0.114 0.539 1.234
O 0.034 1.538 2.158
C 0.469 -0.773 1.611
Br 2.404 -0.575 1.892
H 1.509 0.086 -0.990
H -0.041 0.854 -2.513
H -0.347 -0.846 -2.878
H -1.152 -1.229 -0.586
H -2.097 0.009 -1.389
H -1.176 1.792 -0.006
H 0.858 1.391 2.635
H 0.365 -1.520 0.836
H 0.089 -1.129 2.564

Vibrational wavenumbers, cm⁻¹: 41, 78, 109, 169, 182, 246, 350, 383, 406, 436, 476, 498, 552, 690, 810, 864, 887, 913, 930, 1033, 1081, 1117, 1151, 1195, 1230, 1241, 1269, 1297, 1354, 1386, 1406, 1419, 1474, 1495, 1515, 1739, 3019, 3049, 3097, 3108, 3109, 3169, 3206, 3773, 3806
Zero-point energy: 363 kJ/mol
Entropy at 298.15 K (vibrations below 60 cm^-1 counted as 60): 407.2 J/(mol K)
Rotational constants (GHz): 1.989, 0.828, 0.639

OCC/C=C(\O)CBr, C5H9BrO2:

17
C5H9BrO2
O 1.924 -0.784 -0.675
C 0.869 -1.753 -0.687
C -0.035 -1.457 0.495
C -0.869 -0.216 0.342
C -0.403 1.037 0.451
O 0.892 1.371 0.666
C -1.291 2.221 0.389
Br -1.023 3.219 -1.276
H 2.294 -0.701 -1.555
H 0.307 -1.686 -1.620
H 1.297 -2.753 -0.600
H 0.598 -1.383 1.383
H -0.691 -2.314 0.645
H -1.924 -0.329 0.136
H 1.450 0.655 0.319
H -1.058 2.928 1.179
H -2.338 1.946 0.408

Vibrational wavenumbers, cm⁻¹: 50, 60, 124, 190, 201, 224, 245, 331, 382, 477, 570, 616, 683, 700, 792, 815, 896, 922, 950, 1046, 1086, 1101, 1157, 1182, 1221, 1255, 1277, 1318, 1367, 1398, 1436, 1452, 1475, 1486, 1524, 1720, 3029, 3032, 3082, 3097, 3113, 3188, 3193, 3620, 3868
Zero-point energy: 365 kJ/mol
Entropy at 298.15 K (vibrations below 60 cm^-1 counted as 60): 408.4 J/(mol K)
Rotational constants (GHz): 2.850, 0.586, 0.556

N[C@H](CO)C(=O)OCCc1ccccc1, C11H15NO3:

30
C11H15NO3
N -2.174 -3.682 -1.147
C -1.108 -2.825 -1.637
C 0.082 -3.712 -2.018
O -0.331 -4.702 -2.926
C -0.664 -1.791 -0.621
O -0.975 -1.806 0.544
O 0.156 -0.888 -1.174
C 0.675 0.114 -0.279
C -0.320 1.245 -0.082
C 0.261 2.284 0.838
C 0.101 2.171 2.219
C 0.678 3.099 3.078
C 1.428 4.152 2.564
C 1.596 4.272 1.189
C 1.016 3.342 0.333
H -2.053 -3.820 -0.150
H -3.073 -3.239 -1.265
H -1.441 -2.311 -2.539
H 0.860 -3.122 -2.494
H 0.493 -4.160 -1.104
H -1.169 -5.028 -2.574
H 0.923 -0.350 0.673
H 1.582 0.474 -0.758
H -1.237 0.837 0.342
H -0.557 1.683 -1.052
H -0.484 1.353 2.619
H 0.540 3.002 4.145
H 1.875 4.876 3.231
H 2.175 5.090 0.783
H 1.143 3.442 -0.737

Vibrational wavenumbers, cm⁻¹: 22, 31, 36, 47, 90, 101, 126, 157, 217, 253, 265, 311, 343, 365, 372, 411, 428, 508, 522, 560, 613, 629, 694, 712, 760, 764, 799, 838, 861, 878, 916, 928, 960, 989, 1006, 1011, 1019, 1040, 1050, 1054, 1078, 1103, 1114, 1169, 1174, 1186, 1199, 1218, 1233, 1251, 1298, 1306, 1323, 1332, 1341, 1365, 1382, 1414, 1434, 1446, 1489, 1494, 1506, 1520, 1534, 1633, 1655, 1673, 1785, 2989, 3056, 3083, 3090, 3109, 3125, 3147, 3169, 3172, 3187, 3196, 3208, 3504, 3593, 3745
Zero-point energy: 662 kJ/mol
Entropy at 298.15 K (vibrations below 60 cm^-1 counted as 60): 514.9 J/(mol K)
Rotational constants (GHz): 2.089, 0.201, 0.191

O=S(=O)(N[C@H]1C[C@H]2SCCCN[C@@H]21)c1nnsn1, C8H13N5O2S3:

31
C8H13N5O2S3
O -1.335 -4.307 -0.616
S -0.289 -3.347 -0.631
O 1.017 -3.631 -1.107
N -0.848 -2.047 -1.419
C -0.013 -0.867 -1.550
C -0.453 0.200 -2.568
C 0.143 1.253 -1.609
S -0.638 2.863 -1.447
C -0.605 3.064 0.357
C 0.694 2.676 1.072
C 0.731 1.236 1.600
N 0.897 0.159 0.627
C -0.032 0.227 -0.464
C -0.100 -2.772 1.046
N -1.106 -2.030 1.598
N -0.794 -1.657 2.796
S 0.710 -2.241 3.162
N 0.974 -3.000 1.763
H -1.822 -1.876 -1.205
H 1.004 -1.203 -1.746
H -1.539 0.285 -2.600
H -0.054 0.132 -3.575
H 1.208 1.376 -1.814
H -0.803 4.128 0.488
H -1.446 2.527 0.797
H 0.798 3.329 1.942
H 1.555 2.873 0.430
H -0.196 1.042 2.147
H 1.546 1.144 2.319
H 1.845 0.160 0.267
H -1.047 0.303 -0.061

Vibrational wavenumbers, cm⁻¹: 30, 52, 57, 70, 106, 124, 149, 160, 195, 212, 246, 293, 307, 320, 333, 353, 364, 392, 409, 459, 490, 506, 536, 560, 565, 614, 632, 659, 672, 731, 754, 811, 818, 835, 840, 866, 895, 924, 938, 964, 995, 998, 1030, 1050, 1074, 1091, 1107, 1125, 1147, 1184, 1190, 1195, 1215, 1229, 1236, 1246, 1257, 1266, 1286, 1307, 1319, 1330, 1345, 1375, 1388, 1408, 1432, 1448, 1478, 1481, 1484, 1493, 1496, 1515, 3024, 3027, 3039, 3045, 3051, 3074, 3076, 3085, 3099, 3100, 3154, 3506, 3556
Zero-point energy: 618 kJ/mol
Entropy at 298.15 K (vibrations below 60 cm^-1 counted as 60): 543.9 J/(mol K)
Rotational constants (GHz): 0.509, 0.258, 0.191